# Conformers, calculated (isolated molecules, atoms numbered as in the SMILES, hydrogens last, ±0.1 kcal/mol)

## CCO[C@H](O)Cc1[nH]cc2c1CC[C@@H]2OC

conformer: shape | ΔE (kcal/mol)
1: C1-C2-O3-C4 179°; C2-O3-C4-O5 -65°; O3-C4-O5-H23 -79°; O3-C4-C6-C7 68°; C4-C6-C7-N8 -61°; hydrogen bond N8-H···O3 2.28 Å | 0.00
2: C1-C2-O3-C4 101°; C2-O3-C4-O5 -61°; O3-C4-O5-H23 -79°; O3-C4-C6-C7 69°; C4-C6-C7-N8 -64° | 1.27
3: C1-C2-O3-C4 -85°; C2-O3-C4-O5 -66°; O3-C4-O5-H23 -77°; O3-C4-C6-C7 68°; C4-C6-C7-N8 -62°; hydrogen bond N8-H···O3 2.27 Å | 2.25
4: C1-C2-O3-C4 -180°; C2-O3-C4-O5 -63°; O3-C4-O5-H23 -79°; O3-C4-C6-C7 68°; C4-C6-C7-N8 -62°; hydrogen bond N8-H···O3 2.28 Å | 2.33
5: C1-C2-O3-C4 102°; C2-O3-C4-O5 -61°; O3-C4-O5-H23 -79°; O3-C4-C6-C7 69°; C4-C6-C7-N8 -60°; hydrogen bond N8-H···O3 2.27 Å | 2.70

## CCO[C@H](O)Nc1ccc([N+](=O)[O-])c2c(F)cccc12

1: C1-C2-O3-C4 180°; C2-O3-C4-O5 -68°; O3-C4-O5-H27 -70°; O3-C4-N6-C7 -160°; C4-N6-C7-C8 -19° | 0.00
2: C1-C2-O3-C4 -170°; C2-O3-C4-O5 68°; O3-C4-O5-H27 58°; O3-C4-N6-C7 -75°; C4-N6-C7-C8 16° | 1.12
3: C1-C2-O3-C4 102°; C2-O3-C4-O5 -63°; O3-C4-O5-H27 -71°; O3-C4-N6-C7 -159°; C4-N6-C7-C8 -18° | 1.49
4: C1-C2-O3-C4 -171°; C2-O3-C4-O5 71°; O3-C4-O5-H27 50°; O3-C4-N6-C7 -60°; C4-N6-C7-C8 -1° | 1.56
5: C1-C2-O3-C4 -177°; C2-O3-C4-O5 -75°; O3-C4-O5-H27 -50°; O3-C4-N6-C7 -74°; C4-N6-C7-C8 14° | 1.63

## CCO[C@H](O)c1[nH]nnc1Oc1nncnc1P(C)C

1: C1-C2-O3-C4 177°; C2-O3-C4-O5 -63°; O3-C4-O5-H27 -68°; O3-C4-C6-N7 -154°; N9-C10-O11-C12 -125°; hydrogen bond O5-H···N13 2.05 Å | 0.00
2: C1-C2-O3-C4 -176°; C2-O3-C4-O5 -63°; O3-C4-O5-H27 -172°; O3-C4-C6-N7 28°; N9-C10-O11-C12 111°; hydrogen bond O5-H···N13 1.99 Å | 0.54
3: C1-C2-O3-C4 -174°; C2-O3-C4-O5 -63°; O3-C4-O5-H27 -175°; O3-C4-C6-N7 34°; N9-C10-O11-C12 123°; hydrogen bond O5-H···N13 2.04 Å | 1.65
4: C1-C2-O3-C4 -80°; C2-O3-C4-O5 -64°; O3-C4-O5-H27 -84°; O3-C4-C6-N7 -19°; N9-C10-O11-C12 97°; hydrogen bond O5-H···N13 2.03 Å | 1.78
5: C1-C2-O3-C4 -179°; C2-O3-C4-O5 -70°; O3-C4-O5-H27 -65°; O3-C4-C6-N7 -15°; N9-C10-O11-C12 -133° | 1.92

## CCO[C@H](O)c1ccc([N+](=O)[O-])nc1[C@H](CC[C@]1(N)CO1)C(=O)O

1: C1-C2-O3-C4 176°; C2-O3-C4-O5 -162°; O3-C4-O5-H31 -81°; O3-C4-C6-C7 -128°; C8-C9-N10-O11 3°; hydrogen bond O5-H···O23 1.83 Å; hydrogen bond N19-H···O12 2.19 Å; hydrogen bond O24-H···N19 1.65 Å | 0.00
2: C1-C2-O3-C4 179°; C2-O3-C4-O5 -69°; O3-C4-O5-H31 -66°; O3-C4-C6-C7 9°; C8-C9-N10-O11 -6° | 2.34
3: C1-C2-O3-C4 178°; C2-O3-C4-O5 -65°; O3-C4-O5-H31 -76°; O3-C4-C6-C7 -130°; C8-C9-N10-O11 -2°; hydrogen bond O5-H···O23 1.85 Å | 3.02
4: C1-C2-O3-C4 77°; C2-O3-C4-O5 -85°; O3-C4-O5-H31 -70°; O3-C4-C6-C7 -167°; C8-C9-N10-O11 -175°; hydrogen bond O5-H···N19 1.93 Å | 4.34
5: C1-C2-O3-C4 -174°; C2-O3-C4-O5 -69°; O3-C4-O5-H31 -43°; O3-C4-C6-C7 97°; C8-C9-N10-O11 10°; hydrogen bond O24-H···O21 1.74 Å | 4.72

## CCO[C@H](O)c1ccc([N+](=O)[O-])nc1[C@@H](CC[C@@]1(N)CO1)C(=O)O

1: C1-C2-O3-C4 -179°; C2-O3-C4-O5 -65°; O3-C4-O5-H31 -82°; O3-C4-C6-C7 -158°; C8-C9-N10-O11 -178°; hydrogen bond O5-H···O21 1.86 Å; hydrogen bond O24-H···N13 1.73 Å | 0.00
2: C1-C2-O3-C4 -85°; C2-O3-C4-O5 -72°; O3-C4-O5-H31 -48°; O3-C4-C6-C7 120°; C8-C9-N10-O11 -175°; hydrogen bond N19-H···O3 2.22 Å | 1.16
3: C1-C2-O3-C4 -79°; C2-O3-C4-O5 -69°; O3-C4-O5-H31 -70°; O3-C4-C6-C7 15°; C8-C9-N10-O11 -179° | 2.30
4: C1-C2-O3-C4 174°; C2-O3-C4-O5 -168°; O3-C4-O5-H31 55°; O3-C4-C6-C7 -125°; C8-C9-N10-O11 10° | 2.47
5: C1-C2-O3-C4 -180°; C2-O3-C4-O5 -67°; O3-C4-O5-H31 -69°; O3-C4-C6-C7 16°; C8-C9-N10-O11 5° | 3.78

## CCO[C@H](O)c1nc2ccccc2[nH]1

1: C1-C2-O3-C4 -179°; C2-O3-C4-O5 -65°; O3-C4-O5-H21 -112°; O3-C4-C6-N7 136°; hydrogen bond O5-H···N7 2.14 Å | 0.00
2: C1-C2-O3-C4 175°; C2-O3-C4-O5 56°; O3-C4-O5-H21 -122°; O3-C4-C6-N7 131°; hydrogen bond O5-H···N7 2.09 Å | 0.41
3: C1-C2-O3-C4 -77°; C2-O3-C4-O5 -63°; O3-C4-O5-H21 -111°; O3-C4-C6-N7 137°; hydrogen bond O5-H···N7 2.14 Å | 1.27
4: C1-C2-O3-C4 179°; C2-O3-C4-O5 -165°; O3-C4-O5-H21 44°; O3-C4-C6-N7 -87° | 2.11